Computed bond dissociation enthalpy by substituent (isolated molecules, 298.15 K, ±0.02 eV)

| substituent | molecule | product | bond dissociation enthalpy (eV) |
| --- | --- | --- | --- |
| H | NCCCCCl | [CH2]CN + [CH2]CCl | 3.881 |
| isopropenyl | C=C(C)C(Cl)CCCN | [CH2]C(Cl)C(=C)C + [CH2]CN | 3.897 |
| methyl | CC(Cl)CCCN | [CH2]C(C)Cl + [CH2]CN | 3.899 |
| phenyl | NCCCC(Cl)c1ccccc1 | [CH2]CN + [CH2]C(Cl)c1ccccc1 | 3.900 |
| 2-furyl | NCCCC(Cl)c1ccco1 | [CH2]CN + [CH2]C(Cl)c1ccco1 | 3.919 |
| propynyl | CC#CC(Cl)CCCN | [CH2]C(Cl)C#CC + [CH2]CN | 3.924 |
| acetyl | CC(=O)C(Cl)CCCN | [CH2]C(Cl)C(C)=O + [CH2]CN | 3.939 |